**Bond strengths, computed (isolated molecules, 298.15 K, some bonds left out, from a machine-learned potential, ±2 kJ/mol)**

**CC1NCCCC1Cl**

bond: radicals formed | bond dissociation enthalpy (kJ/mol)
- C-Cl: CC1[CH]CCCN1 + [Cl] | 366.0
- C-H: C[C]1NCCCC1Cl + [H] | 367.9
- C-H: CC1N[CH]CCC1Cl + [H] | 391.4
- N-H: CC1[N]CCCC1Cl + [H] | 403.8
- C-H: CC1NCCC[C]1Cl + [H] | 411.9
- C-H: CC1NCC[CH]C1Cl + [H] | 412.5
- C-H: CC1NC[CH]CC1Cl + [H] | 420.1
- C-H: [CH2]C1NCCCC1Cl + [H] | 428.7

**CC1NCCCCCO1**

- C-C: [CH3] + [CH]1NCCCCCO1 | 358.1
- C-H: CC1N[CH]CCCCO1 + [H] | 382.1
- C-H: C[C]1NCCCCCO1 + [H] | 384.4
- N-H: CC1[N]CCCCCO1 + [H] | 390.1
- C-H: CC1NCCCC[CH]O1 + [H] | 394.3
- C-H: CC1NCC[CH]CCO1 + [H] | 397.2
- C-H: CC1NC[CH]CCCO1 + [H] | 399.9
- C-H: CC1NCCC[CH]CO1 + [H] | 405.3
- C-H: [CH2]C1NCCCCCO1 + [H] | 425.6

**CC1OCCC1(C)C#N**

- C-C: CC1OCC[C]1C#N + [CH3] | 338.5
- C-C: [CH3] + CC1(C#N)[CH]OCC1 | 362.9
- C-H: C[C]1OCCC1(C)C#N + [H] | 386.5
- C-H: CC1O[CH]CC1(C)C#N + [H] | 394.3
- C-H: CC1OC[CH]C1(C)C#N + [H] | 415.7
- C-H: [CH2]C1(C#N)CCOC1C + [H] | 428.4
- C-H: [CH2]C1OCCC1(C)C#N + [H] | 430.6
- C-C: C[C]1CCOC1C + [C]#N | 490.8